**Bond dissociation enthalpies, calculated (gas phase, 298.15 K, machine-learned potential, ±0.019 eV)**

O=C(CO)CCF:

{"bond": "C-F", "radicals_formed": "[CH2]CC(=O)CO + fluorine atom, [F]", "bond_dissociation_enthalpy_ev": 4.855}
{"bond": "O-H", "radicals_formed": "[O]CC(=O)CCF + hydrogen atom, [H]", "bond_dissociation_enthalpy_ev": 4.679}
{"bond": "C-H", "radicals_formed": "O=C(CO)C[CH]F + hydrogen atom, [H]", "bond_dissociation_enthalpy_ev": 4.342}
{"bond": "C-H", "radicals_formed": "O=C([CH]CF)CO + hydrogen atom, [H]", "bond_dissociation_enthalpy_ev": 4.049}
{"bond": "C-O", "radicals_formed": "[CH2]C(=O)CCF + hydroxyl radical, [OH]", "bond_dissociation_enthalpy_ev": 3.886}
{"bond": "C-C", "radicals_formed": "O=[C]CO + [CH2]CF", "bond_dissociation_enthalpy_ev": 3.750}
{"bond": "C-C", "radicals_formed": "[CH2]C(=O)CO + [CH2]F", "bond_dissociation_enthalpy_ev": 3.699}
{"bond": "C-C", "radicals_formed": "O=[C]CCF + [CH2]O", "bond_dissociation_enthalpy_ev": 3.592}
{"bond": "C-H", "radicals_formed": "O=C([CH]O)CCF + hydrogen atom, [H]", "bond_dissociation_enthalpy_ev": 3.477}

NN1CCCCC1:

{"bond": "C-H", "radicals_formed": "NN1C[CH]CCC1 + hydrogen atom, [H]", "bond_dissociation_enthalpy_ev": 4.343}
{"bond": "C-H", "radicals_formed": "NN1CC[CH]CC1 + hydrogen atom, [H]", "bond_dissociation_enthalpy_ev": 4.308}
{"bond": "C-H", "radicals_formed": "NN1[CH]CCCC1 + hydrogen atom, [H]", "bond_dissociation_enthalpy_ev": 4.024}
{"bond": "N-H", "radicals_formed": "[NH]N1CCCCC1 + hydrogen atom, [H]", "bond_dissociation_enthalpy_ev": 3.523}
{"bond": "N-N", "radicals_formed": "amino radical, [NH2] + C1CC[N]CC1", "bond_dissociation_enthalpy_ev": 2.785}

NS(=O)(=O)c1nc(C#CC(F)(F)F)oc1Br:

{"bond": "C-C", "radicals_formed": "NS(=O)(=O)c1n[c]oc1Br + [C]#CC(F)(F)F", "bond_dissociation_enthalpy_ev": 6.223}
{"bond": "C-C", "radicals_formed": "[C]#Cc1nc(S(N)(=O)=O)c(Br)o1 + F[C](F)F", "bond_dissociation_enthalpy_ev": 5.284}
{"bond": "C-F", "radicals_formed": "NS(=O)(=O)c1nc(C#C[C](F)F)oc1Br + fluorine atom, [F]", "bond_dissociation_enthalpy_ev": 4.945}
{"bond": "N-H", "radicals_formed": "[NH]S(=O)(=O)c1nc(C#CC(F)(F)F)oc1Br + hydrogen atom, [H]", "bond_dissociation_enthalpy_ev": 4.747}
{"bond": "C-S", "radicals_formed": "N[S](=O)=O + FC(F)(F)C#Cc1n[c]c(Br)o1", "bond_dissociation_enthalpy_ev": 3.789}
{"bond": "C-Br", "radicals_formed": "NS(=O)(=O)c1[c]oc(C#CC(F)(F)F)n1 + bromine atom, [Br]", "bond_dissociation_enthalpy_ev": 3.772}
{"bond": "N-S", "radicals_formed": "amino radical, [NH2] + O=[S](=O)c1nc(C#CC(F)(F)F)oc1Br", "bond_dissociation_enthalpy_ev": 3.483}